Heats of reaction, calculated (gas phase, 298.15 K, machine-learned potential, ±0.8 kcal/mol)

reaction: ΔH (kcal/mol); Gibbs energy of reaction (kcal/mol)
- O=C(COc1ccccc1)ON=CO + O[N+](=O)[O-] (nitric acid) = O=C(COc1ccc([N+](=O)[O-])cc1)ON=CO + O (water): -28.7; -27.4
- C=CCCC(C)C1CC1 + C (methane) = C=CCCCC1CC1 + CC (ethane): 4.4; 3.1